Enthalpies of isomers, calculated (gas phase, 298.15 K)

C7H12O2 (±0.008 eV):

isomer: ΔH relative to the lowest isomer listed (eV)
COC/C(O)=C/C1CC1: 0.000
COC/C(O)=C\C1CC1: 0.106

C16H12N2 (±0.03 eV):

N#Cc1cccc2cc(Cc3ccccc3)[nH]c12: 0.000
N#Cc1cc2cccc(Cc3ccccc3)c2[nH]1: 0.101
c1ccc(-c2ncccc2-c2ccncc2)cc1: 0.327

C8H9NO3 (±0.01 eV):

CC#CCC(=O)O/N=C/C(C)=O: 0.000
CC#CCC(=O)O/N=C\C(C)=O: 0.174